Bond strengths (calculated, gas phase, 298.15 K, some bonds left out, ±0.02 eV)

FC(F)(F)c1cccc(NCBr)c1

bond	radicals formed	bond dissociation enthalpy (eV)
C-F	[F] + F[C](F)c1cccc(NCBr)c1	5.167
C-H	FC(F)(F)c1[c]ccc(NCBr)c1 + [H]	4.997
C-H	FC(F)(F)c1[c]c(NCBr)ccc1 + [H]	4.961
C-H	FC(F)(F)c1c[c]cc(NCBr)c1 + [H]	4.915
C-H	FC(F)(F)c1cc[c]c(NCBr)c1 + [H]	4.912
C-C	F[C](F)F + BrCNc1c[c]ccc1	4.790
C-N	FC(F)(F)c1c[c]ccc1 + [NH]CBr	4.514
C-H	FC(F)(F)c1cccc(N[CH]Br)c1 + [H]	4.177
N-H	FC(F)(F)c1cccc([N]CBr)c1 + [H]	4.031
C-N	[NH]c1cccc(C(F)(F)F)c1 + [CH2]Br	3.353
C-Br	[CH2]Nc1cccc(C(F)(F)F)c1 + [Br]	2.818

CSN1CCN(Cl)CC1

bond	radicals formed	bond dissociation enthalpy (eV)
C-H	[CH2]SN1CCN(Cl)CC1 + [H]	4.089
C-H	CSN1[CH]CN(Cl)CC1 + [H]	4.067
N-S	C[S] + ClN1CC[N]CC1	2.710
Cl-N	CSN1CC[N]CC1 + [Cl]	2.570
C-S	[CH3] + [S]N1CCN(Cl)CC1	2.551